**Calculated effects of one substituent (gas phase, 298.15 K, ±0.5 kcal/mol)**

Bond dissociation enthalpy:

| substituent | molecule | product | bond dissociation enthalpy (kcal/mol) |
| --- | --- | --- | --- |
| oxiranyl | COC(CC=O)(OC)C1CO1 | [CH2]OC(CC=O)(OC)C1CO1 + [H] | 96.9 |
| H | COC(CC=O)OC | [CH2]OC(CC=O)OC + [H] | 96.3 |
| amino | COC(N)(CC=O)OC | [CH2]OC(N)(CC=O)OC + [H] | 98.7 |
| isopropenyl | C=C(C)C(CC=O)(OC)OC | [CH2]OC(CC=O)(OC)C(=C)C + [H] | 97.5 |
| allyl | C=CCC(CC=O)(OC)OC | [CH2]OC(CC=C)(CC=O)OC + [H] | 96.8 |
| methylsulfinyl | COC(CC=O)(OC)S(C)=O | [CH2]OC(CC=O)(OC)S(C)=O + [H] | 97.9 |

| substituent | molecule | product | bond dissociation enthalpy (kcal/mol) |
| --- | --- | --- | --- |
| hydroxymethyl | OCCSCCc1ccccc1 | OC[CH]SCCc1ccccc1 + [H] | 94.3 |
| methoxy | COCSCCc1ccccc1 | CO[CH]SCCc1ccccc1 + [H] | 93.0 |
| ethynyl | C#CCSCCc1ccccc1 | C#C[CH]SCCc1ccccc1 + [H] | 82.6 |
| acetyl | CC(=O)CSCCc1ccccc1 | CC(=O)[CH]SCCc1ccccc1 + [H] | 85.5 |
| dimethylamino | CN(C)CSCCc1ccccc1 | CN(C)[CH]SCCc1ccccc1 + [H] | 89.2 |
| amino | NCSCCc1ccccc1 | N[CH]SCCc1ccccc1 + [H] | 88.9 |
| nitro | O=[N+]([O-])CSCCc1ccccc1 | O=[N+]([O-])[CH]SCCc1ccccc1 + [H] | 90.3 |
| acetoxy | CC(=O)OCSCCc1ccccc1 | CC(=O)O[CH]SCCc1ccccc1 + [H] | 94.1 |
| ethyl | CCCSCCc1ccccc1 | CC[CH]SCCc1ccccc1 + [H] | 92.8 |
| tert-butyl | CC(C)(C)CSCCc1ccccc1 | CC(C)(C)[CH]SCCc1ccccc1 + [H] | 92.9 |
| bromo | BrCSCCc1ccccc1 | Br[CH]SCCc1ccccc1 + [H] | 93.1 |
| 4-cyanophenyl | N#Cc1ccc(CSCCc2ccccc2)cc1 | N#Cc1ccc([CH]SCCc2ccccc2)cc1 + [H] | 82.6 |
| methylsulfonyl | CS(=O)(=O)CSCCc1ccccc1 | CS(=O)(=O)[CH]SCCc1ccccc1 + [H] | 94.1 |
| methylthio | CSCSCCc1ccccc1 | CS[CH]SCCc1ccccc1 + [H] | 90.5 |
| hydroxy | OCSCCc1ccccc1 | O[CH]SCCc1ccccc1 + [H] | 91.3 |
| mercapto | SCSCCc1ccccc1 | S[CH]SCCc1ccccc1 + [H] | 90.8 |
| methoxycarbonyl | COC(=O)CSCCc1ccccc1 | COC(=O)[CH]SCCc1ccccc1 + [H] | 85.4 |
| acetamido | CC(=O)NCSCCc1ccccc1 | CC(=O)N[CH]SCCc1ccccc1 + [H] | 89.6 |
| aminomethyl | NCCSCCc1ccccc1 | NC[CH]SCCc1ccccc1 + [H] | 93.1 |
| chloro | ClCSCCc1ccccc1 | Cl[CH]SCCc1ccccc1 + [H] | 92.5 |
| vinyl | C=CCSCCc1ccccc1 | C=C[CH]SCCc1ccccc1 + [H] | 83.2 |
| benzyl | c1ccc(CCSCCc2ccccc2)cc1 | [CH](Cc1ccccc1)SCCc1ccccc1 + [H] | 94.4 |
| trifluoromethoxy | FC(F)(F)OCSCCc1ccccc1 | FC(F)(F)O[CH]SCCc1ccccc1 + [H] | 94.8 |
| carbamoyl | NC(=O)CSCCc1ccccc1 | NC(=O)[CH]SCCc1ccccc1 + [H] | 89.8 |
| phenyl | c1ccc(CCSCc2ccccc2)cc1 | [CH](SCCc1ccccc1)c1ccccc1 + [H] | 85.8 |
| carboxy | O=C(O)CSCCc1ccccc1 | O=C(O)[CH]SCCc1ccccc1 + [H] | 85.1 |
| cyano | N#CCSCCc1ccccc1 | N#C[CH]SCCc1ccccc1 + [H] | 84.6 |
| isopropyl | CC(C)CSCCc1ccccc1 | CC(C)[CH]SCCc1ccccc1 + [H] | 93.1 |
| formyl | O=CCSCCc1ccccc1 | O=C[CH]SCCc1ccccc1 + [H] | 83.2 |
| fluoro | FCSCCc1ccccc1 | F[CH]SCCc1ccccc1 + [H] | 96.2 |
| trifluoromethyl | FC(F)(F)CSCCc1ccccc1 | FC(F)(F)[CH]SCCc1ccccc1 + [H] | 94.6 |
| cyclopropyl | c1ccc(CCSCC2CC2)cc1 | [CH](SCCc1ccccc1)C1CC1 + [H] | 91.9 |
| methyl | CCSCCc1ccccc1 | C[CH]SCCc1ccccc1 + [H] | 92.7 |
| H | CSCCc1ccccc1 | [CH2]SCCc1ccccc1 + [H] | 93.6 |

Condensation of the acid with methylamine with CN:

| substituent | molecule | product | reaction enthalpy (kcal/mol) |
| --- | --- | --- | --- |
| ethyl | CCCC(C(=O)O)C(C)C | CCCC(C(=O)NC)C(C)C + O | -6.6 |
| dimethylamino | CC(C)C(CN(C)C)C(=O)O | CNC(=O)C(CN(C)C)C(C)C + O | -6.6 |
| H | CC(C)C(C)C(=O)O | CNC(=O)C(C)C(C)C + O | -6.9 |
| 2-oxopropyl | CC(=O)CCC(C(=O)O)C(C)C | CNC(=O)C(CCC(C)=O)C(C)C + O | -6.8 |
| bromo | CC(C)C(CBr)C(=O)O | CNC(=O)C(CBr)C(C)C + O | -8.3 |
| aminomethyl | CC(C)C(CCN)C(=O)O | CNC(=O)C(CCN)C(C)C + O | -9.3 |